Calculated bonds broken and formed (gas phase, 298.15 K, bond dissociation enthalpies in kcal/mol, from a machine-learned potential, ±0.5 kcal/mol)

ClC1=CCC1 + hydrogen peroxide (OO) -> OC1=C(Cl)CC1 + water (O); broken C-H in ClC1=CCC1 114.3, O-O in hydrogen peroxide (OO) 50.1; formed C-O in OC1=C(Cl)CC1 115.4, H-O in water (O) 118.6; ΔH 164.4 - 234.0 = -69.6 kcal/mol

COP(C)(=O)OCCl + water (O) -> COP(C)(=O)OCO + hydrogen chloride (Cl); broken C-Cl in COP(C)(=O)OCCl 83.9, O-H in water (O) 118.6; formed C-O in COP(C)(=O)OCO 102.6, Cl-H in hydrogen chloride (Cl) 103.0; ΔH 202.5 - 205.6 = -3.1 kcal/mol